## Isomers (calculated, isolated molecules, 298.15 K)

### C11H18O3 (±1 kJ/mol)

isomer	relative enthalpy (kJ/mol)
O=C([C@H]1CCCOC1)[C@@H]1CCCOC1	23
O=C([C@H]1CCCOC1)[C@H]1CCCOC1	0

### C11H19N4O4PS (±4 kJ/mol)

isomer	relative enthalpy (kJ/mol)
COC(=O)c1cnnc([P@](CSCO)[C@H](NO)N(C)C)c1	127
CCOc1c(CO)nnnc1N[C@](S)(C(=O)OC)P(C)C	0

### C11H10ClNO2 (±3 kJ/mol)

isomer	relative enthalpy (kJ/mol)
COc1ccc(-c2cc(CCl)no2)cc1	209
C[C@H](CC(=O)O)c1c(Cl)cccc1C#N	0

### C7H9N5O2S (±1 kJ/mol)

isomer	relative enthalpy (kJ/mol)
N#C[C@H]1CN[C@@H](O)C[C@@H]1Sc1nnno1	17
N#C[C@H]1CN[C@H](O)C[C@@H]1Sc1nnno1	11
N#C[C@H]1CN[C@@H](O)C[C@H]1Sc1nnno1	4
N#C[C@H]1CN[C@H](O)C[C@H]1Sc1nnno1	0

### C12H18N4O (±3 kJ/mol)

isomer	relative enthalpy (kJ/mol)
C(/Cc1c[nH]cn1)=N\[C@H]1CC[C@H]2NOC[C@H]2C1	213
C=C[C@H]1CCC[C@@H](C(=O)Cc2nn[nH]n2)CC1	186
CNc1ncccc1/N=N/[C@H]1CC[C@H](C)CO1	140
O=C(NC1CCC1)N[C@H]1CCc2n[nH]cc2C1	36
CN[C@@H]1[C@H](NC(=O)c2ncccn2)CC[C@H]1C	0

### C13H13NO2 (±3 kJ/mol)

isomer	relative enthalpy (kJ/mol)
C=C[C@H](C#N)O/C=C\c1ccc(OC)cc1	271
CCO/C(=C\c1ccccc1)c1ccon1	254
C=C[C@H](O/C=C\CC#N)Oc1ccccc1	236
C#CC/C=C/C(=O)OCc1ccc(N)cc1	221
Nc1ccc(/C=C\OCc2ccco2)cc1	182
C=C/C=C(/C(C)=O)C(=O)c1ccc(N)cc1	113
O=C(O)C/C=C/C=C/C=C/c1ccncc1	112
COC(=O)c1c[nH]c2cc(C3CC3)ccc12	66
CC(=O)CCOc1ccc2ccncc2c1	57
Cc1ccc(C(=O)CCC(=O)CC#N)cc1	43
Cc1cc(C(N)=O)oc1Cc1ccccc1	8
COc1ccc2cccc(NC(C)=O)c2c1	0

### C8H8N2O3S (±3 kJ/mol)

isomer	relative enthalpy (kJ/mol)
N#CCNS(=O)(=O)c1cccc(O)c1	15
N#Cc1cccc(S(=O)(=O)NCO)c1	0

### C6H7BrO2 (±0.8 kJ/mol)

isomer	relative enthalpy (kJ/mol)
C=C[C@H]1C[C@@H](Br)OC1=O	7
C=C[C@H]1C[C@H](Br)OC1=O	0